**Tautomers, computed (gas phase, 298.15 K, machine-learned potential, ±1.7 kJ/mol)**

tautomer A: tautomer B | ΔH (A to B) (kJ/mol) | ΔG (A to B) (kJ/mol) | B at equilibrium (%)
C=CCOCC(N)=O: C=CCOCC(=N)O | 52 | 56 | <1
C=CCOCC(N)=O: C=CCOC=C(N)O | 102 | 103 | <1
C=CCOC[N+](=O)[O-]: C=CCOC=[N+]([O-])O | 64 | 62 | <1
CC#CCOCC(C)=O: C=C(O)COCC#CC | 42 | 45 | <1
CC#CCOCC(C)=O: CC#CCOC=C(C)O | 31 | 32 | <1
CC(=O)CCOCC(F)(F)F: CC(O)=CCOCC(F)(F)F | 37 | 40 | <1
CC(=O)CCOCC(F)(F)F: C=C(O)CCOCC(F)(F)F | 48 | 51 | <1